Calculated heats of reaction (gas phase, 298.15 K, from a machine-learned potential, ±0.02 eV):

reaction: type | heat of reaction (eV) | Gibbs energy of reaction (eV)
C#CC(CC(F)F)=NO + [H][H] -> C=CC(CC(F)F)=NO: hydrogenation of the C#C bond to C=C | -1.966 | -1.561
C#CC(CC(F)F)=NO + [H][H] -> C#CC(CC(F)F)NO: hydrogenation of the C=N bond | -0.562 | -0.186
C#CC(CC(F)F)=NO + C -> C#CC(CC)=NO + FCF: exchange of groups with methane | 0.318 | 0.240
C#CC(CC(F)F)=NO + ClCl -> C#CC(=NO)C(Cl)C(F)F + Cl: chlorination of a saturated carbon | -1.082 | -1.049
C#CC(CC(F)F)=NO + C -> C#CC(C)=NO + CC(F)F: exchange of groups with methane | -0.010 | -0.100
C#CC(CC(F)F)=NO + ClCl -> C#CC(CC(F)(F)Cl)=NO + Cl: chlorination of a saturated carbon | -1.254 | -1.204
C#CC(CC=C)=NO + ClCl -> C#CC(=NO)C(Cl)C=C + Cl: chlorination of a saturated carbon | -1.198 | -1.164
C#CC(CC=C)=NO + [H][H] -> C#CC(CC=C)NO: hydrogenation of the C=N bond | -0.541 | -0.162
C#CC(CC=C)=NO + O -> C#CC(CCCO)=NO: addition of water to the C=C bond | -0.406 | 0.085
C#CC(CC=C)=NO + O -> C#CC(CC(C)O)=NO: addition of water to the C=C bond | -0.593 | -0.092
C#CC(CC=C)=NO + C -> C#CC=NO + C=CCC: exchange of groups with methane | 0.305 | 0.227
C#CC(CC=C)=NO + C -> C#CC + C=CCC=NO: exchange of groups with methane | 0.179 | 0.123
C#CC(CC=C)=NO + Br -> C#CC(CC(C)Br)=NO: addition of hydrogen bromide to the C=C bond | -0.863 | -0.384
C#CC(CC=C)=NO + Cl -> C#CC(CC(C)Cl)=NO: addition of hydrogen chloride to the C=C bond | -0.785 | -0.308
C#CC(CF)=NO + [H][H] -> C=CC(CF)=NO: hydrogenation of the C#C bond to C=C | -1.932 | -1.529
C#CC(CF)=NO + [H][H] -> C#CC(CF)NO: hydrogenation of the C=N bond | -0.642 | -0.259
C#CC(CF)=NO + C -> C#C + CC(CF)=NO: exchange of groups with methane | 0.120 | 0.104
C#CC(CF)=NO + ClCl -> C#CC(=NO)C(F)Cl + Cl: chlorination of a saturated carbon | -1.257 | -1.227
C#CC(CF)=NO + C -> C#CC=NO + CCF: exchange of groups with methane | 0.135 | 0.059
C#CC(CN(C)C)=NO + C -> C#C + CC(CN(C)C)=NO: exchange of groups with methane | 0.134 | 0.120
C#CC(CN(C)C)=NO + C -> C#CC=NO + CCN(C)C: exchange of groups with methane | 0.298 | 0.212
C#CC(CN(C)C)=NO + [H][H] -> C#CC(CN(C)C)NO: hydrogenation of the C=N bond | -0.575 | -0.199
C#CC(CN(C)C)=NO + ClCl -> C#CC(CN(C)CCl)=NO + Cl: chlorination of a saturated carbon | -1.474 | -1.444
C#CC(CN(C)C)=NO + [H][H] -> C=CC(CN(C)C)=NO: hydrogenation of the C#C bond to C=C | -1.916 | -1.516
C#CC(CN(C)C)=NO + ClCl -> C#CC(=NO)C(Cl)N(C)C + Cl: chlorination of a saturated carbon | -1.369 | -1.338